Computed geometry (gas phase, Å, at the energy minimum)

O/N=C/[C@@](Cl)(C[C@@H]1C[C@H]2CCCO[C@@H]2[C@H]1O)C1CCOCC1, C16H26ClNO4:

48
C16H26ClNO4
C -0.3644 2.9151 0.0525
H -0.9554 1.2829 1.3817
H -0.0879 1.1801 -1.9092
C -0.4178 -3.6247 -0.3993
H 1.7455 0.6049 0.4081
H 1.5085 5.3283 -1.1145
H 0.4257 -1.1142 -1.0124
C 0.4484 -1.6949 1.0110
N 2.6008 -1.8578 -0.0514
H 2.2813 -2.6884 1.8074
O -2.0614 -5.0523 0.7314
H -1.2803 2.7074 -0.5131
H -0.9929 -0.5756 -0.1174
C -1.8953 -2.7301 1.3932
C -2.7741 -3.8313 0.7950
C 0.0934 -0.6768 -0.0688
O 3.8872 -2.3850 0.0909
O 0.5963 3.7284 -2.0390
H -0.5304 6.3246 -0.2036
H -1.5350 5.1522 -1.0485
H -1.3268 4.4205 1.2937
C -0.0530 1.7222 0.9604
H 2.0137 1.5032 -2.8141
H -2.2549 -1.7565 1.0542
H 0.4287 4.5308 1.2147
H 0.0044 -3.6601 1.6891
H -0.3206 -5.7507 0.0082
H 0.5958 -3.7274 -0.7869
Cl 0.2623 -0.9579 2.6681
C 0.7749 2.8614 -0.9436
C 0.5415 5.0714 -1.5657
C -0.4342 -2.9566 0.9756
O 1.9668 0.9837 -2.0074
C 1.8871 -2.1239 0.9656
H 0.3965 5.6955 -2.4445
H -1.4974 -5.3072 -1.2393
C -0.5737 5.2904 -0.5489
H -0.9706 -3.0076 -1.1094
H 1.7199 3.1095 -0.4329
H 0.5707 2.0289 1.8005
H -3.1246 -3.5536 -0.2059
H 4.3234 -2.0747 -0.7062
H -3.6496 -4.0139 1.4134
H -1.9681 -2.7386 2.4783
C 0.8090 1.4013 -1.3142
C 0.7191 0.7109 0.0553
C -1.0630 -5.0078 -0.2797
C -0.4693 4.3142 0.6275

Rotational constants (GHz): 0.427, 0.134, 0.122

O/N=C/[C@@](Cl)(C[C@@H]1C[C@H]2CCCO[C@H]2[C@H]1O)C1CCOCC1, C16H26ClNO4:

48
C16H26ClNO4
O -0.9735 0.2939 -2.7391
H 1.2571 -4.2630 1.7042
H 1.7400 -0.7548 0.5674
C 0.8828 0.4121 2.0878
H -1.8670 2.8015 -2.8346
H -4.2649 0.9135 -2.9115
H -2.7105 1.5450 0.6940
C -3.5447 1.5164 -2.3517
O 3.0252 -3.3586 2.0267
H 3.8758 -2.1096 0.6265
H -2.3529 -1.1899 -2.3549
H -0.8441 1.2865 -4.4867
H 0.0283 1.0712 -0.3646
C -2.5044 2.0627 -3.3240
H -3.6749 0.0575 -0.7856
C 1.5451 1.7018 1.6899
H -0.0590 -2.1741 1.4737
N 2.4017 1.7341 0.7511
Cl 0.7987 0.4742 3.9086
C -0.5829 0.4847 1.6219
C -1.8872 -0.3365 -1.8490
C 3.7496 -2.1838 1.7154
C -0.8262 0.5852 0.1094
O 2.8038 3.0544 0.5020
H 1.2207 2.6152 2.1837
H -1.6319 -1.4297 -0.0260
H 1.8169 -3.2546 0.3561
C -1.6303 0.9299 -3.8251
H 3.4583 2.9444 -0.1915
C 1.7336 -3.3189 1.4480
H 4.7323 -2.3035 2.1670
H -2.9905 2.5565 -4.1665
C -1.0492 -0.7425 -0.6455
C 0.9166 -2.1423 1.9575
H 0.7684 -2.2437 3.0347
C 3.0593 -0.9371 2.2420
H -2.2341 0.1918 -4.3686
H 3.0005 -1.0013 3.3294
H -4.1054 2.3284 -1.8856
H 0.4406 -0.9792 -1.8170
C 1.6510 -0.8382 1.6537
H -1.8259 2.4097 -0.5452
H -1.1305 -0.3584 2.0472
H 3.6531 -0.0613 1.9836
O 0.1233 -1.4287 -1.0255
H -0.9955 1.3791 2.0933
C -2.8969 0.6475 -1.2768
C -2.1004 1.4126 -0.1998

Rotational constants (GHz): 0.399, 0.160, 0.145